## Bond lengths and angles, computed (gas phase, atoms numbered as in the SMILES, hydrogens last)

### CP(C)Cc1cccc(Cc2ccccc2)c1

bond: length (Å)
C1-P2: 1.838
P2-C3: 1.836
P2-C4: 1.856
C4-C5: 1.500
C5:C6: 1.398
C6:C7: 1.387
C7:C8: 1.393
C8:C9: 1.390
C9-C10: 1.508
C10-C11: 1.511
C11:C12: 1.397
C12:C13: 1.388
C13:C14: 1.393
C14:C15: 1.389
C15:C16: 1.393
C9:C17: 1.396
C17:C5: 1.391
C16:C11: 1.392

angle: value (degrees)
C1-P2-C3: 99.0
C1-P2-C4: 98.3
C3-P2-C4: 99.4
P2-C4-C5: 111.2
C4-C5-C6: 120.8
C4-C5-C17: 120.5
C6-C5-C17: 118.6
C5-C6-C7: 120.4
C6-C7-C8: 120.3
C7-C8-C9: 120.3
C8-C9-C10: 121.4
C8-C9-C17: 118.8
C10-C9-C17: 119.8
C9-C10-C11: 112.7

### C[C@H]([C@H]1CCNC1)[C@]12CC[C@@H]1S[C@H](OCC/C=N/O)[C@@H]1CC[C@H]12

bond: length (Å)
C1-C2: 1.531
C2-C3: 1.536
C3-C4: 1.540
C4-C5: 1.549
C5-N6: 1.472
N6-C7: 1.462
C2-C8: 1.556
C8-C9: 1.562
C9-C10: 1.563
C10-C11: 1.538
C11-S12: 1.814
S12-C13: 1.889
C13-O14: 1.399
O14-C15: 1.417
C15-C16: 1.516
C16-C17: 1.492
C17=N18: 1.273
N18-O19: 1.404
C13-C20: 1.509
C20-C21: 1.546
C21-C22: 1.561
C22-C23: 1.545
C7-C3: 1.535
C11-C8: 1.538
C23-C20: 1.538
C23-C8: 1.542

angle: value (degrees)
C1-C2-C3: 108.1
C1-C2-C8: 117.2
C3-C2-C8: 111.3
C2-C3-C4: 113.9
C2-C3-C7: 119.5
C4-C3-C7: 101.3
C3-C4-C5: 104.7
C4-C5-N6: 107.5
C5-N6-C7: 104.2
N6-C7-C3: 105.3
C2-C8-C9: 111.8
C2-C8-C11: 116.5
C2-C8-C23: 107.5
C9-C8-C11: 84.8

### C[C@H]([C@H]1CCNC1)[C@@]12CC[C@H]1S[C@@H](OCC/C=N/O)[C@H]1CC[C@@H]12

bond: length (Å)
C1-C2: 1.527
C2-C3: 1.533
C3-C4: 1.543
C4-C5: 1.542
C5-N6: 1.468
N6-C7: 1.459
C2-C8: 1.557
C8-C9: 1.569
C9-C10: 1.565
C10-C11: 1.531
C11-S12: 1.815
S12-C13: 1.888
C13-O14: 1.400
O14-C15: 1.412
C15-C16: 1.518
C16-C17: 1.492
C17=N18: 1.272
N18-O19: 1.406
C13-C20: 1.513
C20-C21: 1.547
C21-C22: 1.557
C22-C23: 1.543
C7-C3: 1.526
C11-C8: 1.544
C23-C20: 1.538
C23-C8: 1.531

angle: value (degrees)
C1-C2-C3: 109.4
C1-C2-C8: 114.7
C3-C2-C8: 110.4
C2-C3-C4: 114.0
C2-C3-C7: 117.5
C4-C3-C7: 101.7
C3-C4-C5: 105.0
C4-C5-N6: 104.1
C5-N6-C7: 104.6
N6-C7-C3: 101.3
C2-C8-C9: 106.6
C2-C8-C11: 118.4
C2-C8-C23: 111.0
C9-C8-C11: 83.2